# Enthalpies of isomers (calculated, gas phase, 298.15 K)

## C10H21N3O3 (±3 kJ/mol)

isomer: enthalpy above the lowest of these (kJ/mol)
- N[C@@H]1COC[C@@]2(N)CC(CO)(CO)CN[C@H]12: 0
- C[C@@](CCN)(CNO)[C@H]1NCC[C@@H]1C(=O)O: 73
- CN(CNO)[C@@]1(C)[C@H](CO)CC[C@@H]1/C=N\O: 309

## C9H8N2O (±2 kJ/mol)

- N#CCNC(=O)c1ccccc1: 0
- OCc1cccc2cncnc12: 3
- Nc1cc(-c2ccccc2)no1: 111
- COc1cccc2cnncc12: 129
- C/[N+]([O-])=C/c1ccc(C#N)cc1: 204

## C15H30N2O4SSi (±4 kJ/mol)

- C[Si](C)(C)[C@@]1(O)CC[C@H](N(N)C(=O)CO)[C@@]2(CO)CCCS[C@H]21: 0
- C[Si](C)(C)[C@@H]1CC[C@@H](/C=N\O)C[C@@H]2[C@@H]1CC[C@H]2S(=O)(=O)CNO: 270

## C10H11ClO (±0.9 kJ/mol)

- COc1ccc(/C=C/CCl)cc1: 0
- COc1ccc(/C=C\CCl)cc1: 6

## C10H9NO4 (±1 kJ/mol)

- O=C(O)CC(=O)O/N=C/c1ccccc1: 0
- O=C(O)CC(=O)O/N=C\c1ccccc1: 10

## C13H12BrF3O (±1.2 kJ/mol)

- C=C[C@@H](Br)OC/C=C/c1ccc(C(F)(F)F)cc1: 0
- C=C[C@@H](Br)OC/C=C\c1ccc(C(F)(F)F)cc1: 7

## C7H11NOSSi (±2 kJ/mol)

- O=CN(C[SiH3])Cc1cccs1: 0
- C[S@@](=O)[SiH2]Cc1ccncc1: 22
- C[S@@](=O)C[SiH2]c1ccncc1: 28

## C13H13ClO (±3 kJ/mol)

- CC(C)c1ccc(-c2ccc(Cl)cc2)o1: 0
- CC(=O)C1=CCC[C@@H]1c1ccc(Cl)cc1: 9